Calculated positions (Å) and forces (eV/Å, ±0.009), distorted molecules. Atoms in the order of the SMILES, hydrogens last

O=[N+]([O-])CC(=S)Cl:

Energy above the relaxed shape: 0.583 eV

O1: at (-1.806, -1.442, 0.289); force (1.931, 0.555, -0.288)
N2: at (-1.063, -0.457, 0.437); force (-5.844, 2.195, 2.183)
O3: at (-1.560, 0.635, 0.907); force (1.737, -2.054, -1.084)
C4: at (0.319, -0.455, 0.183); force (0.943, -1.489, -5.252)
C5: at (0.819, 0.841, -0.448); force (0.278, -0.124, 1.315)
S6: at (2.041, 1.667, 0.203); force (-0.095, -0.126, -0.214)
Cl7: at (-0.017, 1.323, -1.845); force (-0.247, -0.042, -0.389)
H8: at (0.834, -0.725, 1.023); force (1.301, -0.392, 2.223)
H9: at (0.449, -1.305, -0.620); force (-0.002, 1.476, 1.507)

O=C=C(CO)[N+](=O)[O-]:

Energy above the relaxed shape: 0.193 eV

O1: at (0.823, 2.769, 0.635); force (-0.033, -0.553, -0.420)
C2: at (0.451, 1.700, 0.414); force (-0.486, -0.287, 0.738)
C3: at (-0.052, 0.464, 0.212); force (0.563, 1.072, -1.634)
C4: at (-0.064, -0.214, -1.138); force (-1.071, -1.965, 1.389)
O5: at (0.887, -1.287, -1.177); force (0.586, 2.460, -1.957)
N6: at (-0.450, -0.247, 1.348); force (0.317, -0.186, 1.179)
O7: at (-0.389, 0.344, 2.433); force (-0.229, -0.290, -0.319)
O8: at (-0.767, -1.425, 1.198); force (-0.139, 0.277, 0.015)
H9: at (-1.102, -0.617, -1.298); force (0.889, 0.314, 0.176)
H10: at (0.108, 0.484, -1.924); force (0.589, 0.367, -0.507)
H11: at (0.651, -1.988, -0.622); force (-0.986, -1.209, 1.341)